**Car of single atoms of S, S26, computed**

Start (Å):
S -7.41 -0.01 -0.09
S -5.24 0.03 -0.01
S -3.04 0.04 -0.02
S -0.85 -0.03 0.05
S 1.25 -0.04 0.00
S 3.43 0.02 0.06
S 5.73 0.02 -0.10
S 7.33 0.49 -0.03
S 7.37 2.55 0.09
S 5.43 2.96 0.05
S 3.47 3.10 -0.06
S 2.55 5.13 -0.06
S 0.84 5.84 0.04
S -1.32 5.99 -0.11
S -3.30 5.41 0.12
S -4.13 3.53 0.05
S -5.91 2.94 -0.02
S -7.33 2.23 -0.08
S -2.29 -2.28 0.02
S -6.49 -2.09 -0.07
S -5.44 -3.91 -0.05
S -3.47 -3.85 -0.03
S 6.53 -2.25 0.05
S 2.42 -2.19 0.06
S 3.30 -4.05 0.03
S 5.34 -3.90 0.09

Relaxed: S8, 3 S4 and 2 S3
Energy released: 502 kcal/mol, ±2%

Heated to 2200 K, 1.5 ps at each temperature: 2 S5, 3 S4 and 2 S2

---

**Cube of single atoms of H and Li, H2Li16**

Start (Å):
Li (1.42, -0.04, 0.05); Li (2.75, 0.01, -0.07); Li (2.93, 1.25, 0.06); Li (2.90, 2.58, 0.07); Li (1.75, 2.90, -0.06); Li (0.46, 2.92, 0.08); Li (-0.07, 1.94, -0.00); Li (-0.00, -0.05, 2.10); Li (1.99, 0.02, 2.84); Li (2.94, 0.36, 2.82); Li (2.81, 1.86, 2.81); Li (2.60, 2.87, 2.94); Li (1.15, 2.98, 2.77); Li (-0.06, 2.76, 2.93); Li (0.05, 1.30, 2.88); H (2.91, 0.05, 1.40); Li (2.89, 2.93, 1.49); H (0.06, 2.86, 1.49)

Relaxed: H2Li16
Energy released: 51.8 eV, ±2%

Relaxed positions (Å):
Li (0.82, -0.41, -0.16); Li (3.52, -0.78, -0.58); Li (2.89, 1.36, 1.08); Li (4.72, 1.99, -0.76); Li (1.65, 2.85, -0.73); Li (0.09, 5.36, 0.99); Li (-0.86, 1.91, 0.90); Li (-1.55, -1.21, 1.53); Li (2.27, -1.29, 1.84); Li (5.24, 0.51, 1.91); Li (3.10, 1.93, 3.75); Li (1.66, 5.05, 4.07); Li (1.10, 3.17, 2.15); Li (-0.95, 3.75, 3.41); Li (0.28, 0.70, 2.93); H (2.11, -1.64, 0.09); Li (3.88, 3.98, 1.58); H (-0.48, 2.27, 2.62)

Heated to 2200 K, 1.5 ps at each temperature: H2Li11, Li2 and 3 Li

---

**Cube of single atoms of Si, Si19**

Start (Å):
Si 0.05 0.11 0.06
Si 2.09 -0.01 -0.07
Si 4.22 0.09 -0.01
Si 4.44 1.93 0.08
Si 4.42 4.03 -0.09
Si 2.93 4.46 -0.01
Si 0.73 4.43 -0.00
Si 0.11 3.17 0.00
Si 0.06 0.06 3.26
Si 3.16 -0.09 4.41
Si 4.47 0.76 4.38
Si 4.34 2.80 4.41
Si 4.05 4.47 4.34
Si 1.99 4.42 4.51
Si 0.03 4.09 4.52
Si 0.05 2.18 4.28
Si 4.44 0.09 2.18
Si 4.29 4.34 2.17
Si -0.05 4.43 2.23

Relaxed: Si19
Energy released: 4973 kJ/mol, ±2%

Relaxed positions (Å):
Si -0.32 0.41 0.79
Si 1.99 0.36 0.36
Si 4.36 0.62 -0.16
Si 3.23 2.23 1.43
Si 4.83 3.14 -0.20
Si 2.72 4.30 0.21
Si 0.37 4.64 -0.03
Si 0.76 2.56 0.98
Si 1.00 0.33 2.77
Si 2.58 -0.93 3.89
Si 4.47 0.42 4.26
Si 3.60 2.60 3.78
Si 4.51 4.76 4.18
Si 2.14 4.79 4.00
Si -0.11 4.16 4.70
Si 1.17 2.56 3.51
Si 3.69 -0.27 1.98
Si 4.32 4.39 1.84
Si 0.49 4.65 2.39

---

**Snake of single atoms of P, P12**

Start (Å):
P (-0.10, 0.01, -0.04); P (0.88, 1.48, 0.07); P (2.23, 2.24, 0.03); P (3.48, 1.21, -0.06); P (4.23, -0.17, -0.12); P (5.28, -1.65, -0.05); P (6.74, -2.28, -0.01); P (7.74, -0.93, 0.05); P (8.76, 0.48, 0.12); P (9.67, 1.80, -0.05); P (11.15, 1.93, -0.03); P (12.15, 0.67, -0.16)

Relaxed: P8 and 2 P2
Energy released: 4571 kJ/mol, ±2%

Relaxed positions (Å):
P (3.19, 0.11, -0.73); P (2.70, 2.06, -0.18); P (3.35, 2.47, 1.78); P (4.39, 0.85, 2.58); P (4.18, -0.46, 0.99); P (4.94, -2.48, 1.20); P (6.42, -2.07, -0.18); P (7.78, -1.76, -1.47); P (7.23, 1.73, 0.19); P (6.24, 2.63, -1.16); P (10.67, 1.75, -1.42); P (11.15, -0.03, -1.84)

Heated to 2200 K, 1.5 ps at each temperature: P10 and P2

---

**Snake of single atoms of S, S12**

Start (Å):
S 0.01 0.06 -0.02
S 1.04 1.78 -0.06
S 2.82 2.81 -0.01
S 4.47 1.51 0.11
S 5.64 -0.32 -0.04
S 6.87 -2.04 0.03
S 8.70 -2.84 -0.06
S 10.14 -1.34 -0.09
S 11.29 0.66 0.09
S 12.53 2.30 -0.03
S 14.35 2.59 -0.06
S 15.79 0.93 -0.00

Relaxed: 3 S4
Energy released: 141 kcal/mol, ±2%

Relaxed positions (Å):
S 4.04 0.90 -0.14
S 3.17 2.58 -0.23
S 4.72 4.01 0.15
S 6.28 2.94 0.41
S 6.71 -1.34 0.29
S 6.59 -3.23 0.14
S 8.60 -3.88 -0.21
S 9.62 -2.28 -0.21
S 9.32 1.11 0.40
S 10.24 2.77 0.24
S 12.20 2.22 -0.42
S 12.15 0.32 -0.56

Heated to 2200 K, 1.5 ps at each temperature: S6 and 3 S2

---

**Table of single atoms of H and Li, H11Li11**

Start (Å):
H (-3.53, -2.41, -0.06); Li (-1.81, -2.26, 0.03); H (-0.19, -2.32, -0.06); Li (1.56, -2.41, 0.02); H (3.13, -2.33, 0.07); Li (3.53, -0.97, 0.01); H (3.55, 0.57, -0.01); Li (3.46, 2.34, 0.03); H (1.92, 2.37, 0.01); Li (0.11, 2.40, -0.00); H (-1.39, 2.47, -0.04); Li (-3.08, 2.35, 0.06); H (-3.48, 1.02, 0.05); Li (-3.56, -0.72, -0.03); H (-3.54, -2.31, -1.70); Li (-3.51, -2.34, -3.58); H (-3.52, 2.30, -1.82); Li (-3.50, 2.40, -3.66); H (3.59, -2.41, -1.69); Li (3.50, -2.29, -3.55); H (3.49, 2.52, -1.79); Li (3.58, 2.42, -3.57)

Relaxed: H11Li11
Energy released: 239 kcal/mol, ±2%

Relaxed positions (Å):
H -3.14 -2.37 -1.67
Li -2.14 -1.05 -1.03
H -0.49 -0.62 -0.69
Li 1.27 -0.82 -0.92
H 2.48 -1.84 -1.62
Li 4.28 -1.06 -1.84
H 4.60 0.55 -1.25
Li 3.17 1.57 -0.39
H 1.61 0.84 -0.26
Li -0.15 1.06 -0.07
H -1.36 2.24 0.28
Li -3.21 1.76 -0.15
H -3.51 0.16 -0.78
Li -4.68 -1.01 -1.40
H -5.83 -2.22 -1.96
Li -4.51 -3.27 -2.14
H -3.74 3.40 0.31
Li -2.12 3.74 0.65
H 4.81 -2.54 -2.68
Li 3.25 -3.13 -2.46
H 4.28 2.97 -0.22
Li 5.45 2.02 -0.98

Heated to 2200 K, 1.5 ps at each temperature: H5Li6 and H6Li5